# Conformers, computed (gas phase, atoms numbered as in the SMILES, hydrogens last, machine-learned potential, ±0.4 kJ/mol)

## O/N=C\C(=N/O)c1cccc(C(F)(F)F)c1

| conformer | shape | ΔE (kJ/mol) |
| --- | --- | --- |
| 1 | H17-O1-N2-C3 180°; N2-C3-C4-N5 129°; C4-N5-O6-H19 178°; C3-C4-C7-C8 164°; C10-C11-C12-F13 148° | 0.00 |
| 2 | H17-O1-N2-C3 -179°; N2-C3-C4-N5 130°; C4-N5-O6-H19 177°; C3-C4-C7-C8 -19°; C10-C11-C12-F13 30° | 0.64 |
| 3 | H17-O1-N2-C3 -179°; N2-C3-C4-N5 130°; C4-N5-O6-H19 178°; C3-C4-C7-C8 -19°; C10-C11-C12-F13 106° | 0.76 |

## CN(C)[C@@H]1CCCC[C@@H]1OC(F)(F)F

| conformer | shape | ΔE (kJ/mol) |
| --- | --- | --- |
| 1 | C1-N2-C4-C5 -84°; C8-C9-O10-C11 103°; C9-O10-C11-F12 64°; N2 on C4 equatorial; O10 on C9 axial | 0.00 |
| 2 | C1-N2-C4-C5 -56°; C8-C9-O10-C11 110°; C9-O10-C11-F12 -58°; N2 on C4 axial; O10 on C9 equatorial | 4.09 |
| 3 | C1-N2-C4-C5 -160°; C8-C9-O10-C11 156°; C9-O10-C11-F12 101°; N2 on C4 equatorial; O10 on C9 axial | 8.26 |
| 4 | C1-N2-C4-C5 84°; C8-C9-O10-C11 128°; C9-O10-C11-F12 178°; N2 on C4 axial; O10 on C9 equatorial | 19.07 |
| 5 | C1-N2-C4-C5 86°; C8-C9-O10-C11 63°; C9-O10-C11-F12 -79°; N2 on C4 axial; O10 on C9 equatorial | 23.99 |

## C#C[C@@H](CF)OC(C)=O

| conformer | shape | ΔE (kJ/mol) |
| --- | --- | --- |
| 1 | C2-C3-C4-F5 -173°; C2-C3-O6-C7 85°; C3-O6-C7-C8 -180° | 0.00 |
| 2 | C2-C3-C4-F5 58°; C2-C3-O6-C7 155°; C3-O6-C7-C8 -180° | 4.18 |
| 3 | C2-C3-C4-F5 -64°; C2-C3-O6-C7 82°; C3-O6-C7-C8 -177° | 5.79 |
| 4 | C2-C3-C4-F5 -173°; C2-C3-O6-C7 -61°; C3-O6-C7-C8 178° | 8.41 |
| 5 | C2-C3-C4-F5 -84°; C2-C3-O6-C7 -68°; C3-O6-C7-C8 175° | 11.66 |

16
C#C[C@@H](CF)OC(C)=O conformer 1, 0.00 kJ/mol
C -2.7941 0.3453 -0.8788
C -1.6294 0.5579 -0.6604
C -0.2293 0.8617 -0.3659
C -0.1303 2.1295 0.4520
F 1.1962 2.4846 0.5815
O 0.3684 -0.1781 0.4156
C 0.8669 -1.2225 -0.2899
C 1.4540 -2.2450 0.6327
O 0.8243 -1.2902 -1.4882
H -3.8155 0.1441 -1.0886
H 0.3291 0.9722 -1.2947
H -0.5453 1.9734 1.4459
H -0.6584 2.9355 -0.0541
H 2.1668 -1.7721 1.3039
H 0.6606 -2.6764 1.2401
H 1.9360 -3.0202 0.0488

16
C#C[C@@H](CF)OC(C)=O conformer 2, 4.18 kJ/mol
C 1.2249 3.0268 -0.1489
C 0.6765 1.9972 0.1459
C -0.0174 0.7770 0.5438
C -1.5222 0.9567 0.5786
F -1.9877 1.3524 -0.6563
O 0.3445 -0.2532 -0.3892
C 0.2448 -1.5148 0.0833
C 0.6530 -2.5040 -0.9632
O -0.1207 -1.7769 1.2000
H 1.7089 3.9318 -0.4197
H 0.2969 0.4721 1.5431
H -1.7780 1.7241 1.3081
H -1.9970 0.0142 0.8418
H 0.4984 -3.5087 -0.5879
H 1.7018 -2.3541 -1.2110
H 0.0732 -2.3404 -1.8683

16
C#C[C@@H](CF)OC(C)=O conformer 3, 5.79 kJ/mol
C -0.7872 -2.0162 -1.9167
C -0.8618 -1.1185 -1.1185
C -0.9630 -0.0528 -0.1244
C -1.8872 -0.4200 1.0234
F -3.1634 -0.5851 0.5314
O 0.3059 0.1867 0.5001
C 1.1545 0.9822 -0.2004
C 2.4704 1.0955 0.5041
O 0.8603 1.5015 -1.2409
H -0.7220 -2.8011 -2.6285
H -1.3093 0.8617 -0.6035
H -1.8963 0.3870 1.7536
H -1.5694 -1.3492 1.4916
H 2.3161 1.3456 1.5505
H 2.9770 0.1329 0.4635
H 3.0753 1.8498 0.0148

16
C#C[C@@H](CF)OC(C)=O conformer 4, 8.41 kJ/mol
C 1.0522 1.0095 2.5368
C 1.0675 0.5199 1.4372
C 1.1553 -0.0934 0.1122
C 1.1183 -1.6084 0.2104
F 1.3544 -2.1406 -1.0433
O 0.1898 0.4279 -0.8116
C -1.1206 0.2825 -0.5053
C -1.9729 0.9167 -1.5614
O -1.5192 -0.2765 0.4806
H 1.0160 1.4422 3.5057
H 2.1030 0.1875 -0.3448
H 0.1553 -1.9600 0.5642
H 1.9128 -1.9340 0.8803
H -1.7626 1.9834 -1.6036
H -1.7320 0.4918 -2.5330
H -3.0173 0.7516 -1.3243

## C/N=C(/CSC)CC(=O)O

| conformer | shape | ΔE (kJ/mol) |
| --- | --- | --- |
| 1 | N2-C3-C4-S5 117°; C3-C4-S5-C6 -66°; N2-C3-C7-C8 -84°; C3-C7-C8-O9 31°; C7-C8-O10-H21 -178° | 0.00 |
| 2 | N2-C3-C4-S5 -109°; C3-C4-S5-C6 69°; N2-C3-C7-C8 -97°; C3-C7-C8-O9 -13°; C7-C8-O10-H21 178° | 4.65 |
| 3 | N2-C3-C4-S5 -115°; C3-C4-S5-C6 -99°; N2-C3-C7-C8 91°; C3-C7-C8-O9 131°; C7-C8-O10-H21 180° | 13.59 |
| 4 | N2-C3-C4-S5 113°; C3-C4-S5-C6 166°; N2-C3-C7-C8 92°; C3-C7-C8-O9 17°; C7-C8-O10-H21 -178° | 14.54 |

## N#CC[C@@H](O)c1ccc(F)cc1

| conformer | shape | ΔE (kJ/mol) |
| --- | --- | --- |
| 1 | C2-C3-C4-O5 174°; C3-C4-O5-H16 175°; C3-C4-C6-C7 100° | 0.00 |
| 2 | C2-C3-C4-O5 60°; C3-C4-O5-H16 -63°; C3-C4-C6-C7 83° | 0.45 |
| 3 | C2-C3-C4-O5 -62°; C3-C4-O5-H16 74°; C3-C4-C6-C7 7° | 5.77 |

## C1C[C@@H]2C[C@@H]3CCS[C@@H]3C[C@@H]2CN1

| conformer | shape | ΔE (kJ/mol) |
| --- | --- | --- |
| 1 | differs in other angles | 0.00 |
| 2 | differs in other angles | 6.72 |
| 3 | differs in other angles | 8.02 |